**Heats of reaction (computed, isolated molecules, 298.15 K, machine-learned potential, ±4 kJ/mol)**

reaction,type,ΔH (kJ/mol)
CSc1nc(C#N)cc(OC(C)=O)n1 + C (methane) ⇌ CC (ethane) + CSc1nc(C#N)cc(OC=O)n1,exchange of groups with methane,42
CSc1nc(C#N)cc(OC(C)=O)n1 + OO (hydrogen peroxide) ⇌ CC(=O)Oc1cc(C#N)nc(S(C)=O)n1 + O (water),oxidation of the sulfur atom with hydrogen peroxide,-175
CSc1nc(C#N)cc(OC(C)=O)n1 + ClCl (chlorine) ⇌ CC(=O)Oc1cc(C#N)nc(SCCl)n1 + Cl (hydrogen chloride),chlorination of a saturated carbon,-99
CSc1nc(C#N)cc(OC(C)=O)n1 + O (water) ⇌ CSc1nc(OC(C)=O)cc(C(N)=O)n1,addition of water to the C≡N bond,-106
CSc1nc(C#N)cc(S(C)(=O)=O)n1 + O (water) ⇌ CSc1nc(C(N)=O)cc(S(C)(=O)=O)n1,addition of water to the C≡N bond,-108
CSc1nc(C#N)cc(S(C)(=O)=O)n1 + ClCl (chlorine) ⇌ CSc1nc(C#N)cc(S(=O)(=O)CCl)n1 + Cl (hydrogen chloride),chlorination of a saturated carbon,-94
CSc1nc(C#N)cc(S(C)(=O)=O)n1 + ClCl (chlorine) ⇌ CS(=O)(=O)c1cc(C#N)nc(SCCl)n1 + Cl (hydrogen chloride),chlorination of a saturated carbon,-107
CSc1nc(C#N)cc(S(C)(=O)=O)n1 + OO (hydrogen peroxide) ⇌ CS(=O)c1nc(C#N)cc(S(C)(=O)=O)n1 + O (water),oxidation of the sulfur atom with hydrogen peroxide,-174
CSc1nc(C(=O)O)cc(C(C)C)n1 + ClCl (chlorine) ⇌ CSc1nc(C(=O)O)cc(C(C)CCl)n1 + Cl (hydrogen chloride),chlorination of a saturated carbon,-116
CSc1nc(C(=O)O)cc(C(C)C)n1 + ClCl (chlorine) ⇌ CSc1nc(C(=O)O)c(Cl)c(C(C)C)n1 + Cl (hydrogen chloride),chlorination of the aromatic ring,-83
CSc1nc(C(=O)O)cc(C(C)C)n1 + O[N+](=O)[O-] (nitric acid) ⇌ CSc1nc(C(=O)O)c([N+](=O)[O-])c(C(C)C)n1 + O (water),nitration of the aromatic ring with nitric acid,-79
CSc1nc(CO)cc(-c2ccccc2)n1 + ClCl (chlorine) ⇌ OCc1cc(-c2ccccc2)nc(SCCl)n1 + Cl (hydrogen chloride),chlorination of a saturated carbon,-106
CSc1nc(CO)cc(-c2ccccc2)n1 + C (methane) ⇌ CO (methanol) + CSc1nc(C)cc(-c2ccccc2)n1,exchange of groups with methane,25
CSc1nc(CO)cc(-c2ccccc2)n1 + ClCl (chlorine) ⇌ CSc1nc(CO)cc(-c2ccccc2Cl)n1 + Cl (hydrogen chloride),chlorination of the aromatic ring,-111
CSc1nc(CO)cc(-c2ccccc2)n1 + O[N+](=O)[O-] (nitric acid) ⇌ CSc1nc(CO)cc(-c2cccc([N+](=O)[O-])c2)n1 + O (water),nitration of the aromatic ring with nitric acid,-125
Cc1cc(C(=O)O)nc(C=O)n1 + C (methane) ⇌ C=O (formaldehyde) + Cc1cc(C(=O)O)nc(C)n1,exchange of groups with methane,20
Cc1cc(C(=O)O)nc(C=O)n1 + O[N+](=O)[O-] (nitric acid) ⇌ Cc1nc(C=O)nc(C(=O)O)c1[N+](=O)[O-] + O (water),nitration of the aromatic ring with nitric acid,-74